Reaction energies (computed, isolated molecules, 298.15 K, ±0.7 kcal/mol)

reaction,type,heat of reaction (kcal/mol)
CC(=O)Oc1nc(C=O)co1 + hydrogen peroxide (OO) = CC(=O)Oc1nc(C(=O)O)co1 + water (O),oxidation of the C(=O)-H group with hydrogen peroxide,-86.5
CC(=O)Oc1nc(C=O)co1 + water (O) = CC(=O)Oc1nc(C(O)O)co1,hydration of the carbonyl group,-4.8
CC(=O)Oc1nc(CO)co1 + nitric acid (O[N+](=O)[O-]) = CC(=O)Oc1nc(CO)c([N+](=O)[O-])o1 + water (O),nitration of the aromatic ring with nitric acid,-23.1
CC(=O)Oc1nc(CO)co1 + methane (C) = CC(=O)Oc1nc(C)co1 + methanol (CO),exchange of groups with methane,4.3